# Calculated conformers (gas phase, atoms numbered as in the SMILES, hydrogens last, ±0.4 kJ/mol)

## CP(C)C/C=C\F

conformer	shape	ΔE (kJ/mol)
1	C1-P2-C4-C5 74°; P2-C4-C5-C6 -107°	0.00
2	C1-P2-C4-C5 -47°; P2-C4-C5-C6 -98°	0.40
3	C1-P2-C4-C5 -169°; P2-C4-C5-C6 -106°	4.31

## CP(C)C/C=C\O

conformer	shape	ΔE (kJ/mol)
1	C1-P2-C4-C5 174°; P2-C4-C5-C6 52°; C5-C6-O7-H18 -17°	0.00
2	C1-P2-C4-C5 174°; P2-C4-C5-C6 -103°; C5-C6-O7-H18 1°	4.38
3	C1-P2-C4-C5 53°; P2-C4-C5-C6 -97°; C5-C6-O7-H18 2°	4.53
4	C1-P2-C4-C5 -73°; P2-C4-C5-C6 106°; C5-C6-O7-H18 175°	6.28
5	C1-P2-C4-C5 52°; P2-C4-C5-C6 -99°; C5-C6-O7-H18 -174°	6.30